Calculated geometry (isolated molecules, Å, at the energy minimum)

28
C9H15F3O
H -0.0746 -1.7819 -0.1798
H -0.7891 2.1556 -1.8352
C -1.6128 1.8177 -1.2067
F 1.9869 -3.4460 0.4406
F 3.7348 -2.3393 -0.1663
H 1.0209 0.2461 -1.7471
C 0.0160 1.2676 1.3818
H -3.4484 -0.0265 -0.3903
H -1.7660 2.5581 -0.4214
H -2.7193 0.6657 1.0515
H -1.2491 -0.2667 -1.4553
H -0.7356 0.9776 2.1155
C -2.5446 -0.0155 0.2183
H -0.0799 -1.3566 1.5319
O 2.2941 0.0609 -0.1169
C -0.0255 0.3605 0.1532
C 1.1696 0.6700 -0.7483
C 1.8528 -1.1051 0.5490
H 1.3903 1.7315 -0.8371
H 0.9939 1.2041 1.8599
C -1.3518 0.4336 -0.6190
H -2.4033 -1.0174 0.6232
H 2.2815 -1.1164 1.5520
C 2.4032 -2.3241 -0.1652
H -0.1506 2.3100 1.1128
C 0.3197 -1.0825 0.5583
F 1.9997 -2.3819 -1.4391
H -2.5130 1.8011 -1.8204

Structure: CC(C)[C@]1(C)CO[C@H](C(F)(F)F)C1

35
C12H17N3O2S
C 1.5330 -0.5054 1.4244
H -0.3244 0.8689 -3.5220
C 2.5857 -1.2194 2.2300
C 0.5859 1.7583 0.8655
H 0.0161 1.7560 1.7947
C 0.7477 -1.3014 0.4479
H -3.8083 2.5517 -1.6603
H 1.2311 -1.5581 -0.4902
H -1.0679 -1.4365 1.5403
C -2.4708 -0.3666 -1.4573
C 1.8529 0.9204 0.9926
N -3.3396 0.5991 -1.2071
C 2.6555 0.9498 -0.3039
H -0.7371 -2.6965 -1.1283
H 3.5450 0.3236 -0.2327
H 2.6938 -2.2843 2.0867
S -2.7569 -1.9521 -0.6519
C -2.0270 1.9142 -2.7007
N -1.2442 -2.4588 -0.2850
C -1.1893 0.8215 -2.8738
H -0.0572 1.3602 0.0781
O -3.2534 -2.8336 -1.6520
H -1.8452 2.8492 -3.2075
H 0.6042 -1.4811 3.2025
O -3.4422 -1.7101 0.5669
H 2.0526 0.5901 -1.1394
C -3.1071 1.7494 -1.8467
C -0.5135 -1.6818 0.6459
H 2.4720 1.3509 1.7860
H 1.3917 0.1249 3.5424
H 2.9711 1.9662 -0.5389
N -1.4045 -0.3386 -2.2512
H 0.8284 2.7912 0.6142
H 3.5022 -0.6856 2.4383
C 1.3198 -0.7353 2.8923

Structure: CC(C)C1(/C=C/NS(=O)(=O)c2ncccn2)CC1